## Calculated geometry and vibrations (gas phase, Å, at the energy minimum)

### CC(=O)OC=C=CCc1ccc(F)cc1, C12H11FO2

26
C12H11FO2
H -3.999 0.666 -3.150
H 2.462 -2.274 0.795
C -1.956 0.693 -2.591
H -3.161 -0.899 -3.331
H 0.069 -2.113 1.446
O -1.743 1.846 -2.846
O -1.009 -0.168 -2.131
H 2.861 -1.635 -1.614
C 2.457 -1.214 0.531
C 1.671 0.847 1.746
C 1.217 -0.389 -1.466
H 0.366 1.409 -2.181
H 2.595 1.336 1.464
C 0.258 0.366 -1.930
H 3.464 -0.842 0.734
C -0.709 -0.400 2.465
H 0.879 2.579 2.774
C 1.453 -0.477 1.371
C 0.721 1.554 2.474
C 0.255 -1.087 1.737
H -1.639 -0.864 2.758
F -1.379 1.585 3.525
H -3.602 -0.328 -1.729
C 2.192 -1.094 -0.953
C -3.272 -0.009 -2.716
C -0.454 0.912 2.818

Vibrational wavenumbers, cm⁻¹: 16, 18, 29, 58, 67, 79, 119, 157, 218, 276, 300, 327, 385, 390, 420, 424, 451, 514, 552, 597, 630, 645, 657, 722, 751, 782, 829, 845, 862, 883, 924, 953, 955, 960, 974, 1002, 1036, 1071, 1080, 1110, 1169, 1177, 1196, 1234, 1261, 1265, 1298, 1319, 1339, 1352, 1409, 1449, 1457, 1480, 1486, 1487, 1555, 1646, 1661, 1814, 2041, 3033, 3066, 3072, 3138, 3142, 3180, 3181, 3184, 3214, 3215, 3225
Zero-point energy: 525.2 kJ/mol
Entropy at 298.15 K (vibrations below 60 cm^-1 counted as 60): 513.1 J/(mol K)
Rotational constants (GHz): 0.719, 0.385, 0.292

### C[C@]1(C(=O)N[C@]2(Br)CCNC2)CC[C@H]2CC[C@H](S(C)(=O)=O)N[C@@]21O, C15H26BrN3O4S

50
C15H26BrN3O4S
O 2.228 3.113 1.141
C 0.095 1.797 1.850
H -2.953 3.408 1.569
H -1.110 -0.922 0.957
H -2.701 1.786 2.205
N 0.475 -1.267 -1.000
Br 0.196 -3.230 1.018
C 2.535 -2.473 -0.456
H -1.787 2.774 -0.514
H 3.884 -3.918 -1.357
C -2.192 1.987 0.131
N 0.156 1.230 0.499
N 1.895 -4.635 -1.359
O -1.672 -0.137 0.982
H -3.011 0.824 -2.633
H -0.680 0.793 -3.383
S 1.746 2.353 2.262
H 0.816 -0.485 -0.447
C -3.416 1.380 -0.544
C 2.685 0.861 2.358
H 3.280 -4.421 0.218
H -0.532 3.800 1.408
C 1.034 -2.526 -0.700
C -2.836 0.437 -1.630
H -0.897 3.279 3.049
C -0.519 1.178 -2.376
H -3.989 0.809 0.184
H 0.553 1.159 -2.182
C -2.288 2.544 1.539
C -0.814 -1.112 -1.478
C 0.905 -3.639 -1.740
H 1.164 -3.191 -2.704
H -0.859 2.213 -2.361
H 2.788 -2.099 0.533
C 3.009 -3.920 -0.709
H -3.288 -0.550 -1.583
C -0.888 2.958 2.009
H 0.499 1.964 -0.117
O -1.458 -2.030 -1.936
H -0.146 1.000 2.554
H -0.091 -4.056 -1.813
H -4.072 2.140 -0.966
H 1.470 -5.256 -0.685
H 2.954 -1.796 -1.203
H 3.703 1.169 2.583
H 2.289 0.242 3.159
C -1.312 0.327 -1.377
C -1.192 0.838 0.081
H 2.640 0.353 1.400
O 1.704 2.944 3.567

Vibrational wavenumbers, cm⁻¹: 19, 36, 39, 50, 59, 73, 83, 90, 111, 137, 147, 172, 180, 210, 220, 226, 236, 241, 264, 266, 279, 300, 309, 315, 331, 333, 362, 370, 385, 424, 440, 470, 495, 501, 511, 527, 540, 544, 608, 618, 657, 700, 717, 753, 764, 774, 787, 807, 809, 818, 833, 873, 886, 906, 910, 931, 944, 950, 966, 970, 977, 989, 996, 1007, 1019, 1039, 1040, 1058, 1062, 1106, 1128, 1132, 1141, 1143, 1154, 1161, 1178, 1188, 1193, 1213, 1226, 1232, 1240, 1248, 1258, 1272, 1276, 1292, 1302, 1311, 1317, 1328, 1338, 1346, 1347, 1355, 1356, 1368, 1385, 1389, 1396, 1412, 1422, 1456, 1462, 1472, 1482, 1485, 1492, 1495, 1496, 1501, 1503, 1515, 1517, 1524, 1580, 1775, 3018, 3026, 3035, 3039, 3049, 3052, 3063, 3064, 3067, 3074, 3091, 3100, 3107, 3115, 3116, 3116, 3120, 3126, 3139, 3168, 3181, 3182, 3430, 3471, 3547, 3722
Zero-point energy: 1110.1 kJ/mol
Entropy at 298.15 K (vibrations below 60 cm^-1 counted as 60): 686.0 J/(mol K)
Rotational constants (GHz): 0.262, 0.148, 0.115

### C[C@]1(C(=O)N[C@]2(Br)CCNC2)CC[C@@H]2CC[C@@H](S(C)(=O)=O)N[C@@]21O, C15H26BrN3O4S

50
C15H26BrN3O4S
C -1.409 -4.011 1.959
C 1.666 -0.388 0.230
H 3.061 -2.860 0.263
C -0.595 4.119 -1.076
C -1.460 3.001 -0.510
C -1.105 5.387 -0.350
H 1.142 -4.210 0.504
C 1.059 -3.176 0.845
S 0.179 -3.395 2.434
H 2.878 -3.126 1.990
H 3.441 -0.727 1.390
H -1.628 6.057 -1.027
H 3.152 -1.166 -1.179
H 2.852 0.553 -1.327
C -1.805 3.529 0.883
H -1.946 -3.241 1.411
H 0.437 3.898 -0.800
H -1.081 -2.126 -2.313
H -1.286 -4.919 1.374
H -2.972 5.086 0.403
N -0.910 1.701 -0.471
O -0.737 -0.585 0.869
H -0.268 5.936 0.081
H -0.643 4.178 -2.156
O 0.864 -4.417 3.170
O -0.039 -2.108 3.061
C -0.305 1.109 -1.541
O -0.040 1.724 -2.557
N -2.023 4.954 0.725
H -1.430 -0.597 -3.104
H -2.663 3.035 1.333
C 2.418 -1.104 1.347
C -1.255 -1.065 -2.137
C 2.447 -2.614 1.131
C 2.371 -0.407 -1.145
C 0.274 -0.970 -0.055
H -1.920 -4.233 2.893
C -0.043 -0.415 -1.469
H -0.506 -0.930 1.746
H -0.502 -2.828 -0.443
H 1.956 -0.882 2.308
H -0.926 3.355 1.512
H -1.181 1.083 0.284
C 1.279 -0.688 -2.196
H 1.365 -0.058 -3.076
H 1.303 -1.731 -2.504
H 1.498 0.647 0.533
N 0.373 -2.415 -0.156
Br -3.183 2.979 -1.556
H -2.154 -0.941 -1.532

Vibrational wavenumbers, cm⁻¹: 16, 24, 39, 58, 61, 66, 79, 96, 122, 136, 156, 180, 197, 199, 212, 230, 239, 254, 259, 290, 304, 309, 315, 330, 335, 345, 375, 383, 394, 414, 450, 485, 508, 513, 532, 553, 579, 609, 615, 654, 658, 691, 692, 699, 709, 731, 766, 776, 782, 800, 822, 840, 866, 890, 904, 906, 925, 939, 955, 967, 970, 976, 985, 1011, 1025, 1046, 1048, 1059, 1063, 1085, 1109, 1127, 1141, 1146, 1156, 1171, 1177, 1193, 1208, 1222, 1224, 1238, 1240, 1246, 1271, 1276, 1298, 1300, 1312, 1317, 1322, 1337, 1342, 1346, 1348, 1355, 1366, 1375, 1381, 1390, 1401, 1408, 1431, 1460, 1469, 1482, 1483, 1485, 1491, 1495, 1500, 1504, 1504, 1512, 1522, 1527, 1576, 1740, 3015, 3034, 3050, 3051, 3056, 3057, 3059, 3060, 3065, 3066, 3083, 3099, 3104, 3110, 3113, 3113, 3124, 3124, 3147, 3164, 3170, 3170, 3504, 3536, 3574, 3616
Zero-point energy: 1110.7 kJ/mol
Entropy at 298.15 K (vibrations below 60 cm^-1 counted as 60): 682.6 J/(mol K)
Rotational constants (GHz): 0.370, 0.098, 0.094

### CC(=O)[C@H]1CC[C@H](c2ccc(N)cc2)C1=O, C13H15NO2

31
C13H15NO2
H -1.186 -3.296 2.987
H 2.090 0.753 0.324
H 1.423 -3.803 -0.368
H -0.808 0.977 1.206
O -1.239 4.117 -0.779
H 1.944 3.171 -0.120
H -1.639 2.140 -3.156
C 0.126 -3.722 1.343
O -1.103 0.297 -1.614
C 1.268 1.294 0.798
H -2.183 3.848 -3.116
C -0.420 0.927 -0.848
C 0.001 -0.954 0.825
C -0.698 -1.519 1.888
N 0.242 -5.084 1.635
C 0.240 2.284 -1.160
C -0.639 -2.882 2.150
H 0.890 2.106 -2.021
C -1.347 3.173 -2.967
C -0.036 0.521 0.573
H 1.302 -1.400 -0.827
H 0.468 -5.658 0.840
H -0.545 3.417 -3.667
C 0.760 -1.803 0.019
C 1.023 2.635 0.101
C -0.828 3.293 -1.565
H -1.301 -0.885 2.525
H 1.505 1.399 1.854
C 0.826 -3.164 0.270
H 0.402 3.279 0.723
H -0.538 -5.462 2.146

Vibrational wavenumbers, cm⁻¹: 22, 26, 55, 64, 104, 149, 161, 181, 216, 257, 275, 282, 350, 376, 377, 414, 435, 467, 527, 552, 572, 584, 599, 637, 651, 718, 723, 757, 822, 826, 836, 857, 876, 904, 945, 951, 967, 974, 1003, 1015, 1034, 1048, 1091, 1117, 1134, 1145, 1158, 1182, 1201, 1204, 1226, 1253, 1293, 1302, 1308, 1321, 1337, 1355, 1360, 1380, 1398, 1473, 1476, 1485, 1501, 1513, 1563, 1635, 1659, 1677, 1769, 1795, 3005, 3039, 3045, 3051, 3069, 3113, 3114, 3125, 3164, 3165, 3167, 3182, 3184, 3566, 3668
Zero-point energy: 673.2 kJ/mol
Entropy at 298.15 K (vibrations below 60 cm^-1 counted as 60): 512.6 J/(mol K)
Rotational constants (GHz): 1.499, 0.243, 0.233

### CC(=O)[C@H]1CC[C@@H](c2ccc(N)cc2)C1=O, C13H15NO2

31
C13H15NO2
H 0.122 -1.105 -1.084
O -1.543 -0.056 1.630
C -0.348 0.082 1.607
O 1.464 -2.606 1.476
C 1.984 0.030 2.257
H 0.368 1.979 1.081
H 0.280 -0.523 3.568
C -0.723 -0.144 -2.790
H -1.479 -2.363 2.525
C 0.441 0.975 0.646
C -1.164 1.052 -3.362
H 2.042 -0.380 0.142
C -0.118 1.007 -0.745
H -0.782 -1.062 -3.361
H -2.015 0.209 -4.998
H -0.570 -3.891 2.285
N -1.624 1.080 -4.681
C -1.076 2.223 -2.611
H -2.243 1.848 -4.883
H -0.446 -2.976 3.807
C -0.209 -0.162 -1.503
C 1.882 0.478 0.795
H 2.816 -0.651 2.420
C 0.641 -0.633 2.545
H 2.109 0.896 2.909
H -1.409 3.160 -3.038
H 2.609 1.243 0.532
C -0.550 -2.898 2.724
C -0.562 2.193 -1.320
C 0.609 -2.115 2.180
H -0.510 3.113 -0.752

Vibrational wavenumbers, cm⁻¹: 22, 34, 56, 77, 120, 156, 160, 183, 212, 273, 279, 284, 359, 365, 380, 416, 448, 475, 527, 548, 560, 615, 625, 640, 654, 672, 740, 753, 820, 829, 838, 847, 881, 892, 941, 952, 971, 976, 983, 1034, 1039, 1076, 1083, 1097, 1133, 1146, 1165, 1190, 1201, 1202, 1210, 1249, 1292, 1297, 1307, 1331, 1341, 1353, 1357, 1374, 1398, 1472, 1476, 1485, 1486, 1507, 1562, 1634, 1658, 1676, 1763, 1794, 3010, 3042, 3055, 3071, 3085, 3115, 3122, 3130, 3160, 3165, 3166, 3179, 3183, 3564, 3666
Zero-point energy: 673.9 kJ/mol
Entropy at 298.15 K (vibrations below 60 cm^-1 counted as 60): 508.4 J/(mol K)
Rotational constants (GHz): 1.121, 0.293, 0.276

### O=C(C[C@H]1CO1)Oc1ccccc1, C10H10O3

23
C10H10O3
O 2.770 0.440 1.045
H 1.596 -0.225 2.692
H 0.474 2.661 2.086
C 2.466 0.368 2.449
H -0.371 -3.353 -1.838
C -0.857 -2.394 -1.731
H -2.572 1.048 -1.332
H 1.077 2.815 0.425
H 3.332 0.259 3.089
H -3.803 -0.849 -2.376
C -2.109 0.079 -1.451
H 3.047 2.381 1.831
C -0.809 -0.116 -1.020
C 0.048 0.996 0.847
C -0.167 -1.337 -1.149
C -2.165 -2.221 -2.173
C 2.294 1.612 1.705
O -0.104 0.971 -0.498
C 0.947 2.130 1.260
H 0.850 -1.442 -0.799
O -0.461 0.209 1.597
C -2.788 -0.986 -2.034
H -2.696 -3.046 -2.626

Vibrational wavenumbers, cm⁻¹: 20, 28, 74, 84, 109, 183, 270, 308, 372, 409, 418, 456, 504, 550, 623, 652, 702, 748, 780, 804, 835, 845, 874, 912, 939, 954, 984, 995, 1004, 1021, 1044, 1081, 1092, 1106, 1171, 1172, 1173, 1181, 1200, 1234, 1267, 1302, 1322, 1347, 1373, 1445, 1483, 1491, 1529, 1534, 1645, 1649, 1810, 3073, 3124, 3132, 3140, 3187, 3195, 3204, 3210, 3215, 3228
Zero-point energy: 477.4 kJ/mol
Entropy at 298.15 K (vibrations below 60 cm^-1 counted as 60): 445.7 J/(mol K)
Rotational constants (GHz): 2.095, 0.447, 0.406